Computed enthalpies of isomers (gas phase, 298.15 K)

C13H12 (±0.2 kcal/mol)

isomer: relative enthalpy (kcal/mol)
- C#C[C@@H]1C[C@@H]1/C=C/c1ccccc1: 0.0
- C#C[C@@H]1C[C@H]1/C=C/c1ccccc1: 0.8
- C#C[C@@H]1C[C@H]1/C=C\c1ccccc1: 1.1
- C#C[C@@H]1C[C@@H]1/C=C\c1ccccc1: 1.6

C15H21OP (±0.3 kcal/mol)

- COc1ccc([C@@H]2C=CCC[C@H]2P(C)C)cc1: 0.0
- COc1ccc([C@@H]2C=CCC[C@@H]2P(C)C)cc1: 0.1

C7H7FO (±0.4 kcal/mol)

- Oc1cccc(CF)c1: 0.0
- OCc1ccccc1F: 3.2
- FC/C=C/c1ccco1: 26.0
- C=CCc1ccc(F)o1: 31.1
- CC#CCC(=C=O)CF: 58.8
- C#CC[C@@H](C=O)/C=C\F: 62.2

C13H24N2S2 (±0.7 kcal/mol)

- C1CC[C@@H]2SCN[C@]2(CC[C@@H]2CNCS2)CC1: 0.0
- C1CS[C@@H](NC[C@@H]2CSCC[C@@H]3CNC[C@H]32)C1: 4.1
- CN([C@@H]1CCSC1)[C@@H]1C[C@@H]2CCCCN[C@@H]2S1: 5.6
- CS[C@@H]1[C@@H]2CN(C(C)C)CS[C@H]2[C@H]2CCN[C@H]21: 6.8
- C1C[C@@]2(CCC3CNC3)CCSSC[C@@H]2CN1: 21.6